## Calculated isomers (gas phase, 298.15 K)

### C10H11NS (±0.2 kcal/mol)

isomer: enthalpy above the lowest of these (kcal/mol)
S/N=C\C=C/Cc1ccccc1: 2.7
S/N=C/C=C\Cc1ccccc1: 1.8
S/N=C\C=C\Cc1ccccc1: 0.6
S/N=C/C=C/Cc1ccccc1: 0.0

### C10H8BrNO (±0.6 kcal/mol)

Brc1ccc(Oc2ccccc2)[nH]1: 26.9
OCc1ccc2ccc(Br)nc2c1: 6.7
COc1ccc2ccc(Br)cc2n1: 5.0
CC(=O)c1c[nH]c2cc(Br)ccc12: 0.0

### C9H14O2S (±0.2 kcal/mol)

C=C[C@H](C[C@@H](C=C)C(=O)O)SC: 0.1
C=C[C@@H](C[C@@H](C=C)C(=O)O)SC: 0.0

### C18H27N3 (±0.3 kcal/mol)

c1nnc2c(n1)C[C@H](C[C@H]1CC[C@H]3CCCC[C@H]3C1)CC2: 8.9
c1nnc2c(n1)C[C@H](C[C@H]1CC[C@H]3CCCC[C@@H]3C1)CC2: 8.5
c1nnc2c(n1)C[C@H](C[C@H]1CC[C@@H]3CCCC[C@@H]3C1)CC2: 2.9
c1nnc2c(n1)C[C@H](C[C@@H]1CC[C@H]3CCCC[C@@H]3C1)CC2: 0.0

### C9H9NO2 (±0.2 kcal/mol)

O=C(O)/C=C\Cc1ccncc1: 1.3
O=C(O)/C=C/Cc1ccncc1: 0.0

### C7H9N (±0.18 kcal/mol)

C/C=C\C=C/CC#N: 3.4
C/C=C/C=C\CC#N: 2.0
C/C=C\C=C\CC#N: 1.1
C/C=C/C=C/CC#N: 0.0